## Proton affinity by substituent, computed (gas phase, 298.15 K, machine-learned potential, ±2 kJ/mol)

| substituent | molecule | product | proton affinity (kJ/mol) |
| --- | --- | --- | --- |
| fluoro | OCc1ccnc(F)n1 | OCc1cc[nH+]c(F)n1 | 872 |
| trifluoromethyl | OCc1ccnc(C(F)(F)F)n1 | OCc1cc[nH+]c(C(F)(F)F)n1 | 875 |
| H | OCc1ccncn1 | OCc1cc[nH+]cn1 | 906 |
| cyclopropyl | OCc1ccnc(C2CC2)n1 | OCc1cc[nH+]c(C2CC2)n1 | 939 |
| acetamido | CC(=O)Nc1nccc(CO)n1 | CC(=O)Nc1nc(CO)cc[nH+]1 | 961 |